Proton affinities, calculated (gas phase, 298.15 K, from a machine-learned potential, ±0.5 kcal/mol):

CCCC(=O)OOC:

| ion formed | atom | proton affinity (kcal/mol) |
| --- | --- | --- |
| CCCC(=[OH+])OOC | O | 200.2 |

CCCOOC(C)=O:

| ion formed | atom | proton affinity (kcal/mol) |
| --- | --- | --- |
| CCCOOC(C)=[OH+] | O | 200.4 |

COCCOOC(C)=O:

| ion formed | atom | proton affinity (kcal/mol) |
| --- | --- | --- |
| C[OH+]CCOOC(C)=O | O | 210.7 |
| COCCOOC(C)=[OH+] | O | 197.9 |
| COCC[OH+]OC(C)=O | O | 192.1 |

COOC(=O)CB(O)O:

| ion formed | atom | proton affinity (kcal/mol) |
| --- | --- | --- |
| COOC(=[OH+])CB(O)O | O | 202.4 |
| C[OH+]OC(=O)CB(O)O | O | 178.0 |